Bond lengths and angles (computed, isolated molecules, atoms numbered as in the SMILES, hydrogens last)

O=C(S)C(=O)c1ccc(C(F)(F)F)cc1

bond: length (Å)
O1=C2: 1.205
C2-S3: 1.760
C2-C4: 1.550
C4=O5: 1.211
C4-C6: 1.486
C6:C7: 1.399
C7:C8: 1.383
C8:C9: 1.393
C9-C10: 1.502
C10-F11: 1.335
C10-F12: 1.339
C10-F13: 1.337
C9:C14: 1.388
C14:C15: 1.390
C15:C6: 1.395

angle: value (degrees)
O1-C2-S3: 122.4
O1-C2-C4: 121.8
S3-C2-C4: 115.7
C2-C4-O5: 119.2
C2-C4-C6: 118.9
O5-C4-C6: 121.9
C4-C6-C7: 116.8
C4-C6-C15: 123.2
C7-C6-C15: 119.9
C6-C7-C8: 120.3
C7-C8-C9: 119.4
C8-C9-C10: 119.1
C8-C9-C14: 120.8
C10-C9-C14: 120.1

O=C(S)C(=O)c1ccc(Cl)cc1

bond: length (Å)
O1=C2: 1.205
C2-S3: 1.762
C2-C4: 1.552
C4=O5: 1.213
C4-C6: 1.482
C6:C7: 1.397
C7:C8: 1.389
C8:C9: 1.388
C9-Cl10: 1.726
C9:C11: 1.392
C11:C12: 1.383
C12:C6: 1.400

angle: value (degrees)
O1-C2-S3: 122.1
O1-C2-C4: 122.3
S3-C2-C4: 115.5
C2-C4-O5: 118.6
C2-C4-C6: 119.4
O5-C4-C6: 121.9
C4-C6-C7: 123.8
C4-C6-C12: 116.7
C7-C6-C12: 119.5
C6-C7-C8: 120.1
C7-C8-C9: 119.4
C8-C9-Cl10: 119.4
C8-C9-C11: 121.4
Cl10-C9-C11: 119.2

O=C(S)C(=O)c1ccccc1

bond: length (Å)
O1=C2: 1.205
C2-S3: 1.763
C2-C4: 1.552
C4=O5: 1.213
C4-C6: 1.482
C6:C7: 1.397
C7:C8: 1.390
C8:C9: 1.389
C9:C10: 1.393
C10:C11: 1.385
C11:C6: 1.400

angle: value (degrees)
O1-C2-S3: 122.0
O1-C2-C4: 122.4
S3-C2-C4: 115.6
C2-C4-O5: 118.5
C2-C4-C6: 119.2
O5-C4-C6: 122.2
C4-C6-C7: 123.4
C4-C6-C11: 116.8
C7-C6-C11: 119.8
C6-C7-C8: 119.7
C7-C8-C9: 120.3
C8-C9-C10: 120.1
C9-C10-C11: 119.9
C10-C11-C6: 120.2

O=C([SiH3])C(=O)c1ccc(Cl)cc1

bond: length (Å)
O1=C2: 1.213
C2-Si3: 1.932
C2-C4: 1.540
C4=O5: 1.220
C4-C6: 1.478
C6:C7: 1.397
C7:C8: 1.389
C8:C9: 1.388
C9-Cl10: 1.726
C9:C11: 1.392
C11:C12: 1.383
C12:C6: 1.400

angle: value (degrees)
O1-C2-Si3: 123.4
O1-C2-C4: 123.5
Si3-C2-C4: 112.9
C2-C4-O5: 113.3
C2-C4-C6: 124.2
O5-C4-C6: 122.5
C4-C6-C7: 122.9
C4-C6-C12: 117.4
C7-C6-C12: 119.6
C6-C7-C8: 120.1
C7-C8-C9: 119.3
C8-C9-Cl10: 119.4
C8-C9-C11: 121.4
Cl10-C9-C11: 119.2

O=C([SiH3])C(=O)c1ccc(F)cc1

bond: length (Å)
O1=C2: 1.213
C2-Si3: 1.932
C2-C4: 1.540
C4=O5: 1.221
C4-C6: 1.476
C6:C7: 1.398
C7:C8: 1.389
C8:C9: 1.382
C9-F10: 1.338
C9:C11: 1.387
C11:C12: 1.383
C12:C6: 1.400

angle: value (degrees)
O1-C2-Si3: 123.4
O1-C2-C4: 123.6
Si3-C2-C4: 112.8
C2-C4-O5: 113.1
C2-C4-C6: 124.3
O5-C4-C6: 122.6
C4-C6-C7: 122.9
C4-C6-C12: 117.4
C7-C6-C12: 119.7
C6-C7-C8: 120.1
C7-C8-C9: 118.6
C8-C9-F10: 118.8
C8-C9-C11: 122.7
F10-C9-C11: 118.5

O=CC(=O)B(O)O

bond: length (Å)
O1=C2: 1.210
C2-C3: 1.521
C3=O4: 1.220
C3-B5: 1.619
B5-O6: 1.347
B5-O7: 1.345

angle: value (degrees)
O1-C2-C3: 121.8
C2-C3-O4: 117.2
C2-C3-B5: 121.5
O4-C3-B5: 121.3
C3-B5-O6: 117.2
C3-B5-O7: 122.1
O6-B5-O7: 120.7